# Computed conformers (gas phase, atoms numbered as in the SMILES, hydrogens last, from a machine-learned potential, ±0.1 kcal/mol)

## C#C[C@H]1[C@H]2CCCC[C@H]2CCCC[C@H]1SC

| conformer | shape | energy above the lowest (kcal/mol) |
| --- | --- | --- |
| 1 | C13-C14-S15-C16 -168°; C3 on C4 equatorial; C10 on C9 axial | 0.00 |
| 2 | C13-C14-S15-C16 -71°; C3 on C4 equatorial; C10 on C9 axial | 0.04 |
| 3 | C13-C14-S15-C16 63°; C3 on C4 equatorial; C10 on C9 axial | 0.33 |
| 4 | C13-C14-S15-C16 -128°; C3 on C4 equatorial; C10 on C9 axial | 2.58 |
| 5 | C13-C14-S15-C16 65°; C3 on C4 axial; C10 on C9 equatorial | 2.59 |

## C#C[C@H]1[C@H]2CCCC[C@@H]2CCCC[C@@H]1SC

| conformer | shape | energy above the lowest (kcal/mol) |
| --- | --- | --- |
| 1 | C13-C14-S15-C16 73°; C3 on C4 equatorial; C10 on C9 equatorial | 0.00 |
| 2 | C13-C14-S15-C16 -55°; C3 on C4 equatorial; C10 on C9 equatorial | 0.47 |
| 3 | C13-C14-S15-C16 176°; C3 on C4 equatorial; C10 on C9 equatorial | 0.56 |
| 4 | C13-C14-S15-C16 162°; C3 on C4 equatorial; C10 on C9 equatorial | 2.17 |
| 5 | C13-C14-S15-C16 63°; C3 on C4 equatorial; C10 on C9 equatorial | 2.89 |

## C#C[C@H]1[C@H]2C[C@H](N(C)C)CS[C@@H]2N[C@@H]1SC

| conformer | shape | energy above the lowest (kcal/mol) |
| --- | --- | --- |
| 1 | C5-C6-N7-C8 -172°; N13-C14-S15-C16 -70°; C3 on C4 equatorial; N7 on C6 axial; N13 on C12 equatorial | 0.00 |
| 2 | C5-C6-N7-C8 -170°; N13-C14-S15-C16 159°; C3 on C4 equatorial; N7 on C6 axial; N13 on C12 equatorial | 0.04 |
| 3 | C5-C6-N7-C8 157°; N13-C14-S15-C16 67° | 1.40 |
| 4 | C5-C6-N7-C8 -78°; N13-C14-S15-C16 -56° | 1.76 |
| 5 | C5-C6-N7-C8 54°; N13-C14-S15-C16 -56° | 1.85 |

## C#C[C@H]1[C@H]2C[C@@H](N(C)C)CS[C@@H]2N[C@@H]1SC

| conformer | shape | energy above the lowest (kcal/mol) |
| --- | --- | --- |
| 1 | C5-C6-N7-C8 -163°; N13-C14-S15-C16 -57°; C3 on C4 equatorial; N7 on C6 equatorial; N13 on C12 equatorial | 0.00 |
| 2 | C5-C6-N7-C8 52°; N13-C14-S15-C16 -57°; C3 on C4 equatorial; N7 on C6 equatorial; N13 on C12 equatorial | 0.18 |
| 3 | C5-C6-N7-C8 52°; N13-C14-S15-C16 169°; C3 on C4 equatorial; N7 on C6 equatorial; N13 on C12 equatorial | 0.57 |
| 4 | C5-C6-N7-C8 -164°; N13-C14-S15-C16 65°; C3 on C4 equatorial; N7 on C6 equatorial; N13 on C12 equatorial | 1.18 |
| 5 | C5-C6-N7-C8 51°; N13-C14-S15-C16 66°; C3 on C4 equatorial; N7 on C6 equatorial; N13 on C12 equatorial | 1.28 |

## C#C[C@H]1[C@@H]2C[C@H](N(C)C)CS[C@H]2N[C@H]1SC

| conformer | shape | energy above the lowest (kcal/mol) |
| --- | --- | --- |
| 1 | C5-C6-N7-C8 161°; N13-C14-S15-C16 56°; C3 on C4 equatorial; N7 on C6 equatorial; N13 on C12 equatorial | 0.00 |
| 2 | C5-C6-N7-C8 -52°; N13-C14-S15-C16 56°; C3 on C4 equatorial; N7 on C6 equatorial; N13 on C12 equatorial | 0.05 |
| 3 | C5-C6-N7-C8 48°; N13-C14-S15-C16 56°; C3 on C4 equatorial; N7 on C6 equatorial; N13 on C12 equatorial | 0.47 |
| 4 | C5-C6-N7-C8 162°; N13-C14-S15-C16 -52°; C3 on C4 equatorial; N7 on C6 equatorial; N13 on C12 equatorial | 0.65 |
| 5 | C5-C6-N7-C8 -52°; N13-C14-S15-C16 -52°; C3 on C4 equatorial; N7 on C6 equatorial; N13 on C12 equatorial | 0.67 |

## C#C[C@H]1[C@H](B(O)O)CC[C@@H]1SCn1cccc1OC

| conformer | shape | energy above the lowest (kcal/mol) |
| --- | --- | --- |
| 1 | C3-C4-B5-O6 -137°; C4-B5-O6-H23 2°; C4-B5-O7-H24 -1°; C9-C10-S11-C12 81°; C10-S11-C12-N13 -63° | 0.00 |
| 2 | C3-C4-B5-O6 -23°; C4-B5-O6-H23 -4°; C4-B5-O7-H24 -3°; C9-C10-S11-C12 177°; C10-S11-C12-N13 -51° | 0.54 |
| 3 | C3-C4-B5-O6 -68°; C4-B5-O6-H23 -1°; C4-B5-O7-H24 1°; C9-C10-S11-C12 82°; C10-S11-C12-N13 -61° | 1.85 |
| 4 | C3-C4-B5-O6 141°; C4-B5-O6-H23 178°; C4-B5-O7-H24 -179°; C9-C10-S11-C12 72°; C10-S11-C12-N13 55° | 3.03 |
| 5 | C3-C4-B5-O6 -146°; C4-B5-O6-H23 -179°; C4-B5-O7-H24 179°; C9-C10-S11-C12 178°; C10-S11-C12-N13 168° | 3.88 |